Calculated positions (Å), relaxed molecules. Atoms in the order of the SMILES, hydrogens last

Positions:
C1 2.565 -1.299 -0.937
N2 1.340 -0.532 -0.796
C3 0.991 0.178 -1.963
C4 -0.207 0.731 -2.187
C5 -1.388 0.640 -1.290
C6 -2.794 0.564 -1.936
C7 -3.333 1.421 -0.772
C8 -1.887 1.899 -0.525
C9 1.334 0.259 0.431
C10 1.164 -0.597 1.646
C11 1.800 -0.495 2.851
C12 1.336 -1.443 3.806
C13 0.359 -2.249 3.298
S14 0.003 -1.866 1.665
H15 2.709 -1.915 -0.051
H16 3.446 -0.652 -1.059
H17 2.488 -1.955 -1.800
H18 1.767 0.252 -2.720
H19 -0.330 1.284 -3.112
H20 -1.261 -0.186 -0.587
H21 -3.222 -0.423 -2.099
H22 -2.809 1.121 -2.873
H23 -4.086 2.172 -0.998
H24 -3.686 0.798 0.048
H25 -1.666 2.803 -1.092
H26 -1.556 2.033 0.505
H27 2.268 0.832 0.541
H28 0.520 0.977 0.363
H29 2.573 0.234 3.044
H30 1.716 -1.529 4.812
H31 -0.156 -3.059 3.788

Bonds of each atom but hydrogen, with their lengths:
C1: N2 1.452, H15 1.089, H16 1.100, H17 1.087
N2: C1 1.452, C3 1.410, C9 1.460
C3: N2 1.410, C4 1.338, H18 1.087
C4: C3 1.338, C5 1.486, H19 1.085
C5: C4 1.486, C6 1.549, C8 1.555, H20 1.092
C6: C5 1.549, C7 1.543, H21 1.088, H22 1.090
C7: C6 1.543, C8 1.543, H23 1.087, H24 1.089
C8: C5 1.555, C7 1.543, H25 1.090, H26 1.090
C9: N2 1.460, C10 1.496, H27 1.101, H28 1.088
C10: C9 1.496, C11 1.366, S14 1.720
C11: C10 1.366, C12 1.423, H29 1.080
C12: C11 1.423, C13 1.365, H30 1.079
C13: C12 1.365, S14 1.715, H31 1.078
S14: C10 1.720, C13 1.715

Double bond: C3=C4
Aromatic bonds: C10:C11, C10:S14, C11:C12, C12:C13, C13:S14

C3=C4 Z: N2 and C5 on the same side

SMILES: CN(/C=C\C1CCC1)Cc1cccs1

---

Positions:
C1 1.371 0.952 -3.171
C2 0.394 0.153 -2.749
C3 0.294 -0.467 -1.392
O4 1.469 -0.071 -0.637
C5 1.832 -0.897 0.352
O6 1.306 -1.945 0.611
C7 3.004 -0.294 1.091
C8 3.601 -1.203 2.132
F9 4.652 -0.595 2.706
F10 4.045 -2.346 1.609
F11 2.740 -1.499 3.104
C12 -0.955 -0.063 -0.653
C13 -1.700 -1.008 0.048
C14 -2.837 -0.638 0.753
C15 -3.251 0.694 0.780
N16 -4.422 1.061 1.437
C17 -2.503 1.645 0.078
C18 -1.373 1.267 -0.629
H19 2.200 1.216 -2.531
H20 1.355 1.355 -4.173
H21 -0.432 -0.092 -3.405
H22 0.313 -1.554 -1.479
H23 2.677 0.622 1.581
H24 3.783 -0.028 0.380
H25 -1.376 -2.040 0.056
H26 -3.407 -1.386 1.287
H27 -4.697 0.442 2.180
H28 -4.457 2.024 1.726
H29 -2.821 2.680 0.082
H30 -0.810 2.014 -1.174

Bonds of each atom but hydrogen, with their lengths:
C1: C2 1.331, H19 1.080, H20 1.080
C2: C1 1.331, C3 1.495, H21 1.083
C3: C2 1.495, O4 1.452, C12 1.506, H22 1.091
O4: C3 1.452, C5 1.339
C5: O4 1.339, O6 1.201, C7 1.511
O6: C5 1.201
C7: C5 1.511, C8 1.505, H23 1.089, H24 1.088
C8: C7 1.505, F9 1.343, F10 1.333, F11 1.332
F9: C8 1.343
F10: C8 1.333
F11: C8 1.332
C12: C3 1.506, C13 1.393, C18 1.394
C13: C12 1.393, C14 1.388, H25 1.082
C14: C13 1.388, C15 1.395, H26 1.081
C15: C14 1.395, N16 1.392, C17 1.399
N16: C15 1.392, H27 1.005, H28 1.006
C17: C15 1.399, C18 1.386, H29 1.083
C18: C12 1.394, C17 1.386, H30 1.083

Double bonds: C1=C2, C5=O6
Aromatic bonds: C12:C13, C12:C18, C13:C14, C14:C15, C15:C17, C17:C18

C3 [C@@H]: H22, O4, C12 clockwise seen from C2

SMILES: C=C[C@@H](OC(=O)CC(F)(F)F)c1ccc(N)cc1